## Conformers (calculated, gas phase, atoms numbered as in the SMILES, hydrogens last, machine-learned potential, ±0.1 kcal/mol)

### C=C[C@H]1C[C@H](CC)C[C@@H]1OC

conformer	shape	relative energy (kcal/mol)
1	C1-C2-C3-C4 1°; C4-C5-C6-C7 62°; C8-C9-O10-C11 170°	0.00
2	C1-C2-C3-C4 129°; C4-C5-C6-C7 62°; C8-C9-O10-C11 171°	0.05
3	C1-C2-C3-C4 10°; C4-C5-C6-C7 180°; C8-C9-O10-C11 71°	0.06
4	C1-C2-C3-C4 121°; C4-C5-C6-C7 64°; C8-C9-O10-C11 170°	0.11
5	C1-C2-C3-C4 127°; C4-C5-C6-C7 178°; C8-C9-O10-C11 71°	0.22

### C=C[C@H]1C[C@@H](CC)C[C@H]1OC

conformer	shape	relative energy (kcal/mol)
1	C1-C2-C3-C4 119°; C4-C5-C6-C7 -63°; C8-C9-O10-C11 -81°	0.00
2	C1-C2-C3-C4 120°; C4-C5-C6-C7 -174°; C8-C9-O10-C11 -81°	0.20
3	C1-C2-C3-C4 120°; C4-C5-C6-C7 63°; C8-C9-O10-C11 -80°	1.04
4	C1-C2-C3-C4 122°; C4-C5-C6-C7 -62°; C8-C9-O10-C11 -146°	1.06
5	C1-C2-C3-C4 9°; C4-C5-C6-C7 -62°; C8-C9-O10-C11 -80°	1.20

### C=C[C@H]1C[C@@H](CC)C[C@@H]1OC

conformer	shape	relative energy (kcal/mol)
1	C1-C2-C3-C4 116°; C4-C5-C6-C7 -180°; C8-C9-O10-C11 173°	0.00
2	C1-C2-C3-C4 116°; C4-C5-C6-C7 -64°; C8-C9-O10-C11 173°	0.02
3	C1-C2-C3-C4 124°; C4-C5-C6-C7 -179°; C8-C9-O10-C11 78°	0.20
4	C1-C2-C3-C4 5°; C4-C5-C6-C7 -177°; C8-C9-O10-C11 75°	0.24
5	C1-C2-C3-C4 5°; C4-C5-C6-C7 -179°; C8-C9-O10-C11 174°	0.60

### C=C[C@H]1C[C@H](CC)CC[C@@H]1/C=N/O

conformer	shape	relative energy (kcal/mol)
1	C1-C2-C3-C4 115°; C4-C5-C6-C7 174°; C9-C10-C11-N12 111°; C11-N12-O13-H32 -179°; C2 on C3 equatorial; C6 on C5 axial; C11 on C10 equatorial	0.00
2	C1-C2-C3-C4 119°; C4-C5-C6-C7 65°; C9-C10-C11-N12 -131°; C11-N12-O13-H32 -180°; C2 on C3 axial; C6 on C5 equatorial; C11 on C10 axial	0.98
3	C1-C2-C3-C4 117°; C4-C5-C6-C7 175°; C9-C10-C11-N12 117°; C11-N12-O13-H32 180°; C2 on C3 axial; C6 on C5 equatorial; C11 on C10 axial	1.47
4	C1-C2-C3-C4 -4°; C4-C5-C6-C7 173°; C9-C10-C11-N12 -102°; C11-N12-O13-H32 179°; C2 on C3 equatorial; C6 on C5 axial; C11 on C10 equatorial	1.50
5	C1-C2-C3-C4 -103°; C4-C5-C6-C7 61°; C9-C10-C11-N12 -2°; C11-N12-O13-H32 180°; C2 on C3 equatorial; C6 on C5 axial; C11 on C10 equatorial	1.96

### C=C[C@H]1C[C@H](CC)CC[C@@H]1/C=N\O

conformer	shape	relative energy (kcal/mol)
1	C1-C2-C3-C4 119°; C4-C5-C6-C7 174°; C9-C10-C11-N12 159°; C11-N12-O13-H32 -178°; C2 on C3 axial; C6 on C5 equatorial; C11 on C10 axial	0.00
2	C1-C2-C3-C4 119°; C4-C5-C6-C7 174°; C9-C10-C11-N12 77°; C11-N12-O13-H32 178°; C2 on C3 axial; C6 on C5 equatorial; C11 on C10 axial	0.17
3	C1-C2-C3-C4 118°; C4-C5-C6-C7 64°; C9-C10-C11-N12 77°; C11-N12-O13-H32 178°; C2 on C3 axial; C6 on C5 equatorial; C11 on C10 axial	0.18
4	C1-C2-C3-C4 10°; C4-C5-C6-C7 174°; C9-C10-C11-N12 78°; C11-N12-O13-H32 178°; C2 on C3 axial; C6 on C5 equatorial; C11 on C10 axial	0.20

### C=C[C@H]1C[C@@H](CC)CC[C@H]1/C=N\O

conformer	shape	relative energy (kcal/mol)
1	C1-C2-C3-C4 -1°; C4-C5-C6-C7 -63°; C9-C10-C11-N12 -77°; C11-N12-O13-H32 -178°; C2 on C3 equatorial; C6 on C5 equatorial; C11 on C10 axial	0.00
2	C1-C2-C3-C4 118°; C4-C5-C6-C7 -173°; C9-C10-C11-N12 -80°; C11-N12-O13-H32 -178°; C2 on C3 equatorial; C6 on C5 equatorial; C11 on C10 axial	0.35
3	C1-C2-C3-C4 0°; C4-C5-C6-C7 63°; C9-C10-C11-N12 -77°; C11-N12-O13-H32 -178°; C2 on C3 equatorial; C6 on C5 equatorial; C11 on C10 axial	0.80
4	C1-C2-C3-C4 111°; C4-C5-C6-C7 -173°; C9-C10-C11-N12 -137°; C11-N12-O13-H32 179°; C2 on C3 equatorial; C6 on C5 equatorial; C11 on C10 axial	0.91